Bonds broken and formed, computed (isolated molecules, 298.15 K, bond dissociation enthalpies in kJ/mol, ±2 kJ/mol)

CC(=O)N=CC(C)C + N -> CN + CC(C)C=NC=O; broken C-C in CC(=O)N=CC(C)C 308.0, N-H in N 448.6; formed C-N in CN 352.4, C-H in CC(C)C=NC=O 321.1; ΔH 756.6 - 673.5 = 83.1 kJ/mol

C#CC=CC1CC1C + Cl -> C#CC=CC1CC1Cl + C; broken C-C in C#CC=CC1CC1C 418.3, Cl-H in Cl 431.1; formed C-Cl in C#CC=CC1CC1Cl 380.5, C-H in C 438.0; ΔH 849.4 - 818.5 = 30.9 kJ/mol

COC(=O)C1CCCO1 + BrBr -> Br + COC(=O)C1CC(Br)CO1; broken H-C in COC(=O)C1CCCO1 411.5, Br-Br in BrBr 192.5; formed H-Br in Br 364.7, C-Br in COC(=O)C1CC(Br)CO1 286.0; ΔH 604.0 - 650.7 = -46.7 kJ/mol

CC(N)CO + O -> CC(CO)NO + [H][H]; broken N-H in CC(N)CO 422.3, O-H in O 496.4; formed N-O in CC(CO)NO 263.1, H-H in [H][H] 435.4; ΔH 918.7 - 698.5 = 220.2 kJ/mol